# Reaction enthalpies from bond strengths (computed, gas phase, 298.15 K, bond dissociation enthalpies in kJ/mol, from a machine-learned potential, ±1.7 kJ/mol)

CO[SiH3] + hydrogen peroxide (OO) → CO[SiH2]O + water (O)
Broken: Si-H in CO[SiH3] 388, O-O in hydrogen peroxide (OO) 210
Formed: Si-O in CO[SiH2]O 555, H-O in water (O) 496
ΔH = 598 - 1051 = -453 kJ/mol